Bonds broken and formed, computed (isolated molecules, 298.15 K, bond dissociation enthalpies in kcal/mol, ±0.5 kcal/mol)

C=CSC(C=C)CO + chlorine, ClCl -> C=CSC(Cl)(C=C)CO + hydrogen chloride, Cl; broken C-H in C=CSC(C=C)CO 83.8, Cl-Cl in chlorine, ClCl 57.8; formed C-Cl in C=CSC(Cl)(C=C)CO 67.4, H-Cl in hydrogen chloride, Cl 103.0; ΔH 141.6 - 170.4 = -28.8 kcal/mol